# Acidities (computed, isolated molecules, 298.15 K, ±0.5 kcal/mol)

## C=C(C)C(O)(C#N)CCC

ion formed: atom; deprotonation enthalpy (kcal/mol)
C=C(C)C([O-])(C#N)CCC: O; 352.2

## CSCC(=O)N(C)CC=O

CSCC(=O)N(C)[CH-]C=O: C; 345.7
CS[CH-]C(=O)N(C)CC=O: C; 357.7

## NCC(O)C=CC(=O)c1cccs1

NCC([O-])C=CC(=O)c1cccs1: O; 358.4
[NH-]CC(O)C=CC(=O)c1cccs1: N; 371.9